Conformers, calculated (gas phase, atoms numbered as in the SMILES, hydrogens last, from a machine-learned potential, ±0.1 kcal/mol):

NC(=O)[C@H]1CC[C@H](CF)C1:

conformer,shape,ΔE (kcal/mol)
1,H11-N1-C2-O3 -179°; N1-C2-C4-C5 131°; C6-C7-C8-F9 -59°,0.00
2,H11-N1-C2-O3 -2°; N1-C2-C4-C5 91°; C6-C7-C8-F9 -59°,0.00
3,H11-N1-C2-O3 -7°; N1-C2-C4-C5 148°; C6-C7-C8-F9 -178°,0.24
4,H11-N1-C2-O3 -6°; N1-C2-C4-C5 149°; C6-C7-C8-F9 -175°,0.48
5,H11-N1-C2-O3 169°; N1-C2-C4-C5 -89°; C6-C7-C8-F9 -179°,1.95

NC(=O)[C@H]1CC[C@@H](CF)C1:

conformer,shape,ΔE (kcal/mol)
1,H11-N1-C2-O3 -177°; N1-C2-C4-C5 90°; C6-C7-C8-F9 -175°,0.00
2,H11-N1-C2-O3 3°; N1-C2-C4-C5 83°; C6-C7-C8-F9 -62°,0.07
3,H11-N1-C2-O3 -4°; N1-C2-C4-C5 -94°; C6-C7-C8-F9 63°,0.30
4,H11-N1-C2-O3 -180°; N1-C2-C4-C5 99°; C6-C7-C8-F9 -179°,0.47

NC(=O)[C@H]1CC[C@@H](N)C1:

conformer,shape,ΔE (kcal/mol)
1,H10-N1-C2-O3 -175°; N1-C2-C4-C5 -67°; C6-C7-N8-H18 -176°; hydrogen bond N1-H···N8 2.10 Å,0.00
2,H10-N1-C2-O3 10°; N1-C2-C4-C5 49°; C6-C7-N8-H18 162°,2.77
3,H10-N1-C2-O3 -175°; N1-C2-C4-C5 152°; C6-C7-N8-H18 54°,3.28
4,H10-N1-C2-O3 1°; N1-C2-C4-C5 106°; C6-C7-N8-H18 63°,3.35
5,H10-N1-C2-O3 174°; N1-C2-C4-C5 131°; C6-C7-N8-H18 179°,3.42

NC(=O)[C@H]1CC[C@H](Oc2ccccc2)C1:

conformer,shape,ΔE (kcal/mol)
1,H16-N1-C2-O3 -1°; N1-C2-C4-C5 100°; C6-C7-O8-C9 173°; C7-O8-C9-C10 175°,0.00
2,H16-N1-C2-O3 1°; N1-C2-C4-C5 103°; C6-C7-O8-C9 76°; C7-O8-C9-C10 -176°,0.10
3,H16-N1-C2-O3 1°; N1-C2-C4-C5 117°; C6-C7-O8-C9 76°; C7-O8-C9-C10 4°,0.20
4,H16-N1-C2-O3 2°; N1-C2-C4-C5 93°; C6-C7-O8-C9 76°; C7-O8-C9-C10 -2°,0.47

NC(=O)[C@H]1CC[C@H](c2ccc(N)cc2)C1:

conformer,shape,ΔE (kcal/mol)
1,H16-N1-C2-O3 -3°; N1-C2-C4-C5 138°; C6-C7-C8-C9 -59°; C10-C11-N12-H26 28°,0.00
2,H16-N1-C2-O3 -1°; N1-C2-C4-C5 101°; C6-C7-C8-C9 122°; C10-C11-N12-H26 155°,0.14
3,H16-N1-C2-O3 -177°; N1-C2-C4-C5 161°; C6-C7-C8-C9 124°; C10-C11-N12-H26 156°,0.53
4,H16-N1-C2-O3 179°; N1-C2-C4-C5 90°; C6-C7-C8-C9 176°; C10-C11-N12-H26 157°,0.69
5,H16-N1-C2-O3 -171°; N1-C2-C4-C5 159°; C6-C7-C8-C9 -93°; C10-C11-N12-H26 156°,0.93

NC(=O)[C@H]1CC[C@@H](c2ccc(N)cc2)C1:

conformer,shape,ΔE (kcal/mol)
1,H16-N1-C2-O3 -179°; N1-C2-C4-C5 92°; C6-C7-C8-C9 -116°; C10-C11-N12-H26 28°,0.00
2,H16-N1-C2-O3 -7°; N1-C2-C4-C5 151°; C6-C7-C8-C9 -120°; C10-C11-N12-H26 28°,0.58
3,H16-N1-C2-O3 1°; N1-C2-C4-C5 -68°; C6-C7-C8-C9 176°; C10-C11-N12-H26 -27°,1.48